## Electron affinities of radicals (computed, gas phase, 298.15 K, ±2 kJ/mol)

radical,anion,electron affinity (kJ/mol)
CC(C)(C)N1CC[CH]C1=O,CC(C)(C)N1CC[CH-]C1=O,140
CC(C)C1[CH]C(=O)N(C(C)C)C1,CC(C)C1[CH-]C(=O)N(C(C)C)C1,149
CC(C)C1[CH]C(=O)N(C2CC2)C1,CC(C)C1[CH-]C(=O)N(C2CC2)C1,155
CC(C)C1[CH]C(=O)N(C#N)C1,CC(C)C1[CH-]C(=O)N(C#N)C1,230